Conformers, computed (isolated molecules, atoms numbered as in the SMILES, hydrogens last, machine-learned potential, ±0.004 eV):

**O=C1N[C@H](c2ccncc2)[C@H]1OC(F)(F)F**

conformer	shape	ΔE (eV)
1	N3-C4-C5-C6 154°; C4-C11-O12-C13 -90°; C11-O12-C13-F14 178°	0.000
2	N3-C4-C5-C6 156°; C4-C11-O12-C13 -161°; C11-O12-C13-F14 64°	0.045
3	N3-C4-C5-C6 161°; C4-C11-O12-C13 41°; C11-O12-C13-F14 39°	0.091

**O=C1N[C@H](c2ccncc2)[C@@H]1OC(F)(F)F**

conformer	shape	ΔE (eV)
1	N3-C4-C5-C6 -34°; C4-C11-O12-C13 100°; C11-O12-C13-F14 -174°	0.000
2	N3-C4-C5-C6 154°; C4-C11-O12-C13 153°; C11-O12-C13-F14 56°	0.042